# Electron affinities of radicals (computed, isolated molecules, 298.15 K, machine-learned potential, ±0.6 kcal/mol)

{"radical": "[NH]C(C(=O)NCF)c1ccncc1", "anion": "[NH-]C(C(=O)NCF)c1ccncc1", "electron_affinity_kcal_per_mol": 52.8}
{"radical": "N[C](C(=O)NCF)c1ccncc1", "anion": "N[C-](C(=O)NCF)c1ccncc1", "electron_affinity_kcal_per_mol": 51.4}
{"radical": "NC(C(=O)[N]CF)c1ccncc1", "anion": "NC(C(=O)[N-]CF)c1ccncc1", "electron_affinity_kcal_per_mol": 84.1}
{"radical": "N[CH]C(=O)NCF", "anion": "N[CH-]C(=O)NCF", "electron_affinity_kcal_per_mol": 25.9}
{"radical": "NCC(=O)[N]CF", "anion": "NCC(=O)[N-]CF", "electron_affinity_kcal_per_mol": 74.0}